## Calculated isomers (gas phase, 298.15 K)

### C13H15ClFN3O4 (±1.3 kJ/mol)

isomer: enthalpy above the lowest of these (kJ/mol)
C#Cc1c(N(C)CC(N)=O)noc1/C(F)=C(/OCC)[C@@H](O)Cl: 0.0
C#Cc1c(N(C)CC(N)=O)noc1/C(F)=C(\OCC)[C@@H](O)Cl: 0.7

### C10H14F4O2 (±1.1 kJ/mol)

CC(=O)[C@@H]1C[C@](F)(C(F)(F)F)O[C@H]1C(C)C: 0.0
CC(=O)[C@@H]1C[C@@](F)(C(F)(F)F)O[C@H]1C(C)C: 5.3
CC(=O)[C@@H]1C[C@](F)(C(F)(F)F)O[C@@H]1C(C)C: 8.7
CC(=O)[C@@H]1C[C@@](F)(C(F)(F)F)O[C@@H]1C(C)C: 12.1

### C13H16N2OS (±1.1 kJ/mol)

O=C(Nc1ccccc1)N[C@@H]1CCC[C@@H]2S[C@@H]21: 0.0
O=C(Nc1ccccc1)N[C@@H]1CCC[C@H]2S[C@@H]12: 7.8
O=C(Nc1ccccc1)N[C@@H]1CCC[C@@H]2S[C@H]21: 105.8

### C12H17NO2S (±1.1 kJ/mol)

COC(=O)[C@@H]1[C@@H](C#N)[C@@H]2S[C@@H](C(C)C)C[C@@H]21: 0.0
COC(=O)[C@@H]1[C@@H](C#N)[C@H]2S[C@H](C(C)C)C[C@H]21: 1.7
COC(=O)[C@@H]1[C@@H](C#N)[C@@H]2S[C@@H](C(C)C)C[C@H]21: 83.3
COC(=O)[C@@H]1[C@@H](C#N)[C@@H]2S[C@H](C(C)C)C[C@H]21: 86.2

### C16H25N3O3 (±4 kJ/mol)

CC(C)[C@@H]1NCCN1Cc1ccc(C(=O)O[C@@H]2CCOC2)[nH]1: 0.0
CC[C@@](C)([C@@H](N)NO)[C@@]1(C(=O)O)Cc2[nH]ccc2[C@H]2CC[C@H]21: 118.9
Cn1ncnc1CC[C@@]12C[C@H](CO[C@@H]3CCCOCO3)[C@@H]1C2: 201.2

### C11H16N8O4 (±4 kJ/mol)

COC(=O)C(=O)N(C(=O)N1CNC[C@@H]2NCC[C@@H]21)c1nn[nH]n1: 0.0
CC(=O)n1nnc(/C=N/[C@@]2(/C=N/O)CCCCN[C@H]2[N+](=O)[O-])n1: 464.7

### C12H13ClO (±3 kJ/mol)

O=C1CC[C@@H](Cl)C[C@@H]1c1ccccc1: 0.0
O=C1CC[C@@H](c2ccccc2)C[C@@H]1Cl: 6.7
CC(C)(C)c1cc2ccc(Cl)cc2o1: 14.9
O=C1[C@@H](Cc2ccccc2)CC[C@@H]1Cl: 18.6
CC(C)(C)c1ccc2cc(Cl)oc2c1: 44.7

### C11H10N6O4S2 (±1.4 kJ/mol)

NC(=O)c1scnc1C(=O)/C(=N/O)c1cc(NC/C=N\O)ns1: 0.0
NC(=O)c1scnc1C(=O)/C(=N/O)c1cc(NC/C=N/O)ns1: 0.3
NC(=O)c1scnc1C(=O)/C(=N\O)c1cc(NC/C=N/O)ns1: 1.2
NC(=O)c1scnc1C(=O)/C(=N\O)c1cc(NC/C=N\O)ns1: 7.1